Calculated heats of reaction (isolated molecules, 298.15 K, ±0.8 kcal/mol)

reaction: type; ΔH (kcal/mol); ΔG (kcal/mol)
- NCCNc1cccc(CO)c1 + ClCl = NC(Cl)CNc1cccc(CO)c1 + Cl: chlorination of a saturated carbon; -35.0; -34.0
- NCCNc1cccc(CO)c1 + O[N+](=O)[O-] = NCCNc1cccc(CO)c1[N+](=O)[O-] + O: nitration of the aromatic ring with nitric acid; -28.8; -26.3
- NCCNc1cccc(CO)c1 + C = CCNc1cccc(CO)c1 + CN: exchange of groups with methane; 6.3; 4.0
- NCCNc1cccc(CO)c1 = NCCNc1cccc(C=O)c1 + [H][H]: loss of hydrogen from the alcohol; 13.6; 5.4
- NCCNc1cccc(CO)c1 + ClCl = NCCNc1cccc(C(O)Cl)c1 + Cl: chlorination of a saturated carbon; -32.9; -31.9
- NCCNc1cccc(CO)c1 + ClCl = NCCNc1cc(CO)ccc1Cl + Cl: chlorination of the aromatic ring; -30.5; -29.9
- NCCNc1cccc(CO)c1 + ClCl = NCCNc1cc(Cl)cc(CO)c1 + Cl: chlorination of the aromatic ring; -29.9; -29.4
- NCCNc1cccc(CO)c1 + O[N+](=O)[O-] = NCCNc1cc(CO)cc([N+](=O)[O-])c1 + O: nitration of the aromatic ring with nitric acid; -31.2; -29.7